Tautomeric equilibria, calculated (isolated molecules, 298.15 K, ±1.4 kJ/mol)

| tautomer A | tautomer B | ΔH (A to B) (kJ/mol) | ΔG (A to B) (kJ/mol) |
| --- | --- | --- | --- |
| C=C(O)N=C(C)C | C=C(C)NC(C)=O | -76.9 | -79.3 |
| C=C(C)N=C(C)O | C=C(C)NC(C)=O | -41.8 | -44.9 |
| CC(=O)N=C(C)C | C=C(C)NC(C)=O | -6.3 | -3.3 |
| C=C(C)NC(=C)O | C=C(C)NC(C)=O | -98.8 | -100.8 |